Computed geometry and vibrations (gas phase, Å, at the energy minimum):

**CC(=O)Oc1cccc(NC(=O)C[N+](=O)[O-])c1, C10H10N2O5**

Vibrational wavenumbers, cm⁻¹: 13, 22, 40, 54, 62, 81, 89, 101, 128, 177, 258, 268, 315, 331, 343, 435, 456, 461, 495, 537, 574, 593, 611, 619, 675, 694, 704, 716, 766, 792, 827, 883, 902, 931, 949, 976, 984, 992, 1011, 1020, 1035, 1071, 1113, 1172, 1187, 1215, 1248, 1272, 1286, 1313, 1328, 1351, 1407, 1409, 1463, 1480, 1487, 1488, 1522, 1590, 1618, 1658, 1661, 1763, 1825, 3068, 3105, 3143, 3179, 3185, 3204, 3207, 3222, 3258, 3561
Zero-point energy: 125.8 kcal/mol
Entropy at 298.15 K (vibrations below 60 cm^-1 counted as 60): 544.9 J/(mol K)
Rotational constants (GHz): 1.145, 0.198, 0.177

27
C10H10N2O5
O 0.358 0.826 -2.683
O 2.265 2.029 -2.513
H 1.653 -0.122 -4.691
H 0.544 -2.850 3.496
O -2.385 -3.393 3.926
O 0.164 -2.629 0.616
C -0.685 2.597 0.349
H -0.242 3.203 -1.675
C -0.216 -2.085 1.633
C -0.296 2.389 -0.968
C 0.032 1.102 -1.359
H 0.253 -0.963 -0.834
C -0.743 1.539 1.244
C -0.355 -2.949 2.892
C 1.520 1.354 -3.165
H 2.656 1.329 -4.955
H -0.946 3.591 0.682
H 0.892 1.379 -5.193
H -1.052 1.707 2.267
H -0.509 -3.973 2.580
O -1.451 -1.476 4.319
C 1.701 0.960 -4.599
H -0.765 -0.489 2.720
C -0.405 0.251 0.826
C -0.011 0.023 -0.491
N -0.483 -0.770 1.792
N -1.493 -2.581 3.783

**CS(=O)(=O)c1cc(C(=O)N[C@@]23CCC[C@H]2CCCN3)cnc1Br, C15H20BrN3O3S**

Vibrational wavenumbers, cm⁻¹: 14, 22, 42, 62, 70, 92, 112, 118, 129, 141, 168, 188, 194, 218, 226, 243, 256, 292, 314, 327, 339, 347, 387, 406, 414, 430, 447, 460, 479, 504, 520, 530, 542, 544, 579, 623, 659, 669, 733, 744, 772, 780, 790, 831, 839, 858, 868, 892, 913, 924, 936, 962, 970, 979, 982, 993, 996, 1023, 1030, 1063, 1082, 1107, 1128, 1136, 1143, 1162, 1176, 1186, 1192, 1201, 1222, 1237, 1250, 1256, 1266, 1272, 1293, 1303, 1320, 1331, 1337, 1344, 1352, 1370, 1379, 1380, 1396, 1402, 1419, 1437, 1457, 1466, 1486, 1496, 1499, 1501, 1508, 1512, 1525, 1545, 1582, 1626, 1720, 2958, 3015, 3030, 3040, 3042, 3062, 3069, 3074, 3078, 3091, 3094, 3098, 3116, 3136, 3166, 3184, 3193, 3206, 3528, 3636
Zero-point energy: 218.5 kcal/mol
Entropy at 298.15 K (vibrations below 60 cm^-1 counted as 60): 640.2 J/(mol K)
Rotational constants (GHz): 0.391, 0.099, 0.090

43
C15H20BrN3O3S
H 2.138 -3.616 -1.022
N 0.565 -0.814 -0.014
H -1.440 -2.059 -1.442
H -1.613 4.769 1.463
C -1.724 1.926 2.350
C -2.577 4.560 1.917
O -2.856 2.677 0.167
C 2.509 0.280 -1.847
C -1.502 1.806 3.726
H -0.170 -0.589 -3.888
H 1.218 -2.383 -2.888
H -0.013 -4.627 -1.047
C 0.084 0.378 2.029
C 1.707 0.208 -3.143
C 0.229 0.359 3.413
C 1.396 -3.071 -0.440
C 0.341 -0.453 -2.934
H -0.301 0.197 -2.329
H -0.371 -0.554 -0.272
H 2.273 -0.377 -3.871
H 3.183 -0.986 -0.387
H -1.067 1.296 0.433
H -3.359 5.158 1.452
C 1.366 -1.636 -0.955
S -3.012 2.886 1.577
O -4.255 2.586 2.213
H 2.024 0.993 -1.165
C -0.907 1.192 1.498
H -0.646 -3.543 0.171
C 0.563 -1.787 -2.246
C 1.014 -0.463 1.208
N 2.645 -1.047 -1.242
O 2.105 -0.795 1.652
H 1.588 1.213 -3.548
H 1.673 -3.128 0.610
H 1.007 -0.245 3.860
H -1.017 -3.222 -2.676
Br -2.547 2.736 4.991
H 3.510 0.657 -2.052
C -0.033 -3.588 -0.728
C -0.617 -2.663 -1.832
N -0.549 1.053 4.245
H -2.564 4.719 2.991

**N#C[C@@H]1CC[C@@H]2OC[C@]2(CNc2ncc3c(n2)NCNC3)C1, C15H20N6O**

Vibrational wavenumbers, cm⁻¹: 22, 31, 41, 75, 98, 101, 113, 152, 162, 190, 201, 246, 260, 279, 288, 350, 355, 362, 375, 405, 419, 425, 449, 456, 502, 514, 527, 531, 550, 594, 624, 634, 688, 710, 734, 774, 787, 796, 809, 812, 862, 886, 918, 922, 934, 946, 955, 989, 991, 1000, 1003, 1007, 1036, 1065, 1072, 1080, 1111, 1123, 1136, 1139, 1156, 1171, 1176, 1224, 1228, 1236, 1250, 1257, 1268, 1292, 1300, 1303, 1321, 1324, 1333, 1342, 1351, 1353, 1359, 1379, 1387, 1394, 1403, 1415, 1419, 1427, 1460, 1471, 1475, 1486, 1495, 1499, 1506, 1521, 1526, 1544, 1568, 1629, 1654, 2282, 2988, 3016, 3029, 3035, 3035, 3037, 3045, 3053, 3078, 3087, 3087, 3091, 3100, 3108, 3120, 3121, 3150, 3519, 3600, 3639
Zero-point energy: 222.6 kcal/mol
Entropy at 298.15 K (vibrations below 60 cm^-1 counted as 60): 579.3 J/(mol K)
Rotational constants (GHz): 0.559, 0.192, 0.166

42
C15H20N6O
C 0.035 2.495 0.006
C 2.313 2.004 0.927
C 1.634 -1.646 -0.970
H 0.933 -1.684 -1.806
H -5.006 -1.531 1.485
H 3.831 -1.078 0.470
H 0.612 0.636 -1.739
H 4.023 -1.200 -2.199
C 3.209 0.816 1.264
H -5.225 -0.706 -0.652
O 4.381 0.401 -0.891
C 3.602 -0.226 -1.931
C 2.388 -0.323 -0.992
N -5.026 -0.013 0.059
N -0.995 -0.799 -0.385
H 2.037 2.530 1.840
N -2.885 0.398 -0.947
N -0.818 3.254 -0.188
H -2.260 0.984 -1.478
C -2.269 -0.493 -0.122
C 1.071 1.481 0.204
H 0.615 0.695 0.808
H 1.250 -2.669 0.840
H -4.453 0.033 2.051
C -4.405 -0.664 1.212
H -4.622 1.459 -1.353
C -4.147 0.985 -0.497
H 2.031 1.689 -1.682
C 3.459 -0.114 0.102
H 4.174 1.153 1.647
C -0.413 -1.665 0.448
N 0.923 -1.909 0.271
N -0.980 -2.298 1.483
H -3.968 1.745 0.267
H 2.833 2.712 0.280
H 2.356 -2.454 -1.099
C -2.975 -1.070 0.948
H -2.736 -2.485 2.534
H 3.514 0.402 -2.817
H 2.733 0.230 2.055
C -2.261 -1.979 1.700
C 1.488 0.904 -1.153

**C=C(C)CC(=O)Cc1ccc(N)cc1, C12H15NO**

Vibrational wavenumbers, cm⁻¹: 7, 26, 44, 66, 79, 136, 165, 190, 272, 278, 320, 376, 385, 396, 408, 417, 448, 496, 528, 538, 629, 650, 659, 706, 733, 775, 821, 832, 839, 854, 863, 918, 936, 951, 975, 976, 998, 1035, 1048, 1068, 1092, 1139, 1146, 1182, 1200, 1226, 1261, 1296, 1306, 1312, 1325, 1345, 1360, 1420, 1449, 1469, 1472, 1475, 1489, 1500, 1558, 1633, 1657, 1675, 1702, 1763, 3028, 3051, 3055, 3088, 3112, 3116, 3130, 3140, 3166, 3167, 3182, 3184, 3230, 3567, 3669
Zero-point energy: 153.2 kcal/mol
Entropy at 298.15 K (vibrations below 60 cm^-1 counted as 60): 497.9 J/(mol K)
Rotational constants (GHz): 1.376, 0.371, 0.320

29
C12H15NO
H -3.686 -1.875 0.093
C -1.159 0.383 -0.191
C 0.616 -0.076 -1.871
C 1.656 -0.725 -0.971
H -0.289 1.428 1.465
H 3.636 1.337 1.005
C -1.035 0.705 1.158
C -2.945 -1.148 0.396
C -1.851 0.119 2.117
H -4.480 -1.800 2.365
C -0.260 0.990 -1.238
H 0.380 1.744 -0.775
H -1.736 0.384 3.161
C 3.571 0.804 -1.665
H 1.154 -1.119 -0.086
H 4.294 1.526 -1.290
C -2.819 -0.815 1.747
H 2.095 -1.549 -1.533
H 4.109 -0.005 -2.162
C -2.127 -0.555 -0.554
O 0.484 -0.401 -3.031
H -0.836 1.455 -2.036
C 2.718 0.262 -0.558
H -2.239 -0.827 -1.597
H -3.731 -0.921 3.556
H 2.247 0.217 1.497
H 2.960 1.287 -2.430
N -3.602 -1.453 2.712
C 2.873 0.627 0.716

**O=C(CCC(=O)c1ccncc1)c1ccncc1, C14H12N2O2**

Vibrational wavenumbers, cm⁻¹: 17, 22, 29, 42, 92, 125, 147, 156, 177, 261, 310, 328, 381, 382, 387, 417, 429, 467, 496, 572, 575, 651, 674, 674, 676, 744, 746, 765, 765, 829, 831, 894, 895, 959, 968, 987, 990, 1007, 1008, 1009, 1010, 1012, 1023, 1084, 1086, 1087, 1106, 1109, 1198, 1224, 1236, 1241, 1256, 1258, 1261, 1284, 1352, 1354, 1389, 1411, 1440, 1441, 1449, 1458, 1528, 1528, 1608, 1608, 1642, 1642, 1749, 1755, 3044, 3052, 3100, 3110, 3177, 3177, 3182, 3182, 3209, 3209, 3217, 3217
Zero-point energy: 146.7 kcal/mol
Entropy at 298.15 K (vibrations below 60 cm^-1 counted as 60): 514.0 J/(mol K)
Rotational constants (GHz): 1.518, 0.158, 0.155

30
C14H12N2O2
H 1.377 -1.948 -5.385
O 1.379 -0.669 -0.706
N -0.637 -1.287 5.422
H -0.350 2.003 -3.115
C 0.131 0.231 3.726
C 0.052 1.108 -3.567
C -1.408 -1.867 4.496
C 1.132 -1.018 -3.466
N 0.450 -0.125 -5.590
C 0.772 0.186 -1.315
C 0.191 1.182 0.902
H -2.005 -2.704 4.834
O -1.529 -0.431 0.577
C -0.014 0.947 -4.947
C 1.010 -1.085 -4.846
H -0.113 2.100 1.411
H -0.464 1.714 -5.563
H -0.877 1.487 -0.945
C -0.678 -0.379 2.772
C 0.150 1.366 -0.600
C -0.738 0.072 1.346
H 1.594 -1.814 -2.901
H 1.203 0.949 1.233
C -1.467 -1.454 3.173
H -2.105 -1.948 2.456
H 0.767 1.068 3.479
C 0.641 0.105 -2.804
H 0.698 2.265 -0.893
H 0.727 0.203 5.790
C 0.111 -0.256 5.028

**Cc1ccc2c[nH]cc2c1, C9H9N**

Vibrational wavenumbers, cm⁻¹: 117, 144, 222, 284, 329, 417, 432, 474, 571, 587, 598, 641, 651, 736, 743, 762, 802, 808, 873, 912, 946, 970, 1027, 1065, 1083, 1134, 1167, 1178, 1251, 1260, 1309, 1366, 1403, 1417, 1451, 1491, 1495, 1501, 1508, 1577, 1589, 1690, 3031, 3092, 3123, 3167, 3171, 3191, 3271, 3274, 3679
Zero-point energy: 98.6 kcal/mol
Entropy at 298.15 K (vibrations below 60 cm^-1 counted as 60): 364.9 J/(mol K)
Rotational constants (GHz): 3.475, 1.031, 0.799

19
C9H9N
C -0.727 2.535 1.506
C -0.460 1.320 0.666
N 1.273 -2.647 -0.769
H 1.740 -3.517 -0.946
H -1.780 2.594 1.786
H 2.154 -2.188 1.119
C -0.970 0.116 -1.410
C 0.651 -0.772 0.227
C -0.050 -0.895 -1.022
H -1.509 0.040 -2.344
H 0.956 0.457 2.000
C 0.427 0.358 1.060
H 0.093 -2.546 -2.543
H -0.485 3.448 0.961
C -1.158 1.183 -0.581
C 0.366 -2.079 -1.614
C 1.468 -1.887 0.348
H -0.135 2.518 2.419
H -1.856 1.962 -0.862